Reaction energies, calculated (gas phase, 298.15 K, ±0.6 kcal/mol)

reaction: type, ΔH (kcal/mol), Gibbs energy of reaction (kcal/mol)
C#CC(C)C + [H][H] → C=CC(C)C: hydrogenation of the C#C bond to C=C, -40.1, -31.3
C#CC(C)C + ClCl → C#CC(C)CCl + Cl: chlorination of a saturated carbon, -28.2, -27.8
C#CC(C)C + C → C#C + CC(C)C: exchange of groups with methane, 6.6, 7.4
C#CC(C)C + C → C#CC + CCC: exchange of groups with methane, 3.3, 2.5
CCCC(C)(C)C=O + C → CC=O + CCCC(C)C: exchange of groups with methane, 4.8, 2.5
CCCC(C)(C)C=O + [H][H] → CCCC(C)(C)CO: hydrogenation of the C=O bond, -16.1, -7.3
CCCC(C)(C)C=O + NO → CCCC(C)(C)C=NO + O: oxime formation, -12.4, -10.8
CCCC(C)(C)C=O + CN → CCCC(C)(C)C=NC + O: imine formation with methylamine, -4.7, -3.2
Oc1ccc(Cl)[nH]1 + O[N+](=O)[O-] → O=[N+]([O-])c1cc(O)[nH]c1Cl + O: nitration of the aromatic ring with nitric acid, -27.9, -26.4
Oc1ccc(Cl)[nH]1 + O[N+](=O)[O-] → O=[N+]([O-])c1cc(Cl)[nH]c1O + O: nitration of the aromatic ring with nitric acid, -37.0, -34.6
Oc1ccc(Cl)[nH]1 + ClCl → Oc1cc(Cl)c(Cl)[nH]1 + Cl: chlorination of the aromatic ring, -26.4, -26.1
Oc1ccc(Cl)[nH]1 + ClCl → Oc1[nH]c(Cl)cc1Cl + Cl: chlorination of the aromatic ring, -27.5, -27.0